## Calculated geometry (isolated molecules, Å, at the energy minimum)

### O=C(Oc1onc2c1CC[C@H]2Cl)N1CCc2cccnc21, C14H12ClN3O3

33
O=C(Oc1onc2c1CC[C@H]2Cl)N1CCc2cccnc21 C14H12ClN3O3
O 1.0516 0.4700 -1.2993
C 0.0441 0.3815 -0.6453
O -0.0075 0.4698 0.7135
C 1.1661 0.5709 1.3680
O 1.0066 1.1324 2.5794
N 2.2500 1.1565 3.2395
C 3.0582 0.6151 2.3728
C 2.4524 0.2107 1.1631
C 3.4516 -0.4242 0.2511
C 4.5968 -0.7451 1.2463
C 4.5171 0.3048 2.3709
Cl 5.4481 1.7788 1.9295
N -1.1946 0.2190 -1.1773
C -1.3306 0.2064 -2.6408
C -2.8409 0.3679 -2.8757
C -3.4294 -0.0583 -1.5611
C -4.7169 -0.3646 -1.1815
C -4.9379 -0.6975 0.1583
C -3.8659 -0.7046 1.0356
N -2.6004 -0.4132 0.6862
C -2.4314 -0.0985 -0.5799
H 3.0871 -1.3165 -0.2504
H 3.7697 0.2818 -0.5148
H 4.4031 -1.7176 1.7027
H 5.5807 -0.7703 0.7858
H 4.9147 -0.0314 3.3215
H -0.7328 1.0039 -3.0695
H -0.9643 -0.7448 -3.0288
H -3.0914 1.4096 -3.0814
H -3.1851 -0.2326 -3.7142
H -5.5312 -0.3487 -1.8930
H -5.9257 -0.9499 0.5130
H -4.0119 -0.9612 2.0759

Rotational constants (GHz): 0.820, 0.131, 0.119

### O=C(Oc1oncc1OC1CCCCCC1)c1cnc[nH]1, C14H17N3O4

38
O=C(Oc1oncc1OC1CCCCCC1)c1cnc[nH]1 C14H17N3O4
O -2.3059 1.3371 1.4143
C -1.1333 1.5403 1.5640
O -0.2512 0.6082 2.0625
C -0.8113 -0.5317 2.5436
O -1.4443 -0.4102 3.7241
N -1.8978 -1.6642 4.1097
C -1.5213 -2.4835 3.1646
C -0.8127 -1.8237 2.1237
O -0.3037 -2.4751 1.0632
C 0.2823 -1.6770 0.0134
C -0.8007 -0.9879 -0.8061
C -0.2971 0.2838 -1.4896
C 0.6319 0.0761 -2.6803
C 1.8615 -0.7878 -2.4059
C 1.5154 -2.2623 -2.1845
C 1.1574 -2.6590 -0.7524
C -0.4455 2.7697 1.2292
C 0.8604 3.1952 1.3025
N 0.9723 4.4649 0.8140
C -0.2500 4.8051 0.4513
N -1.1410 3.8175 0.6788
H -1.7574 -3.5317 3.2374
H 0.9050 -0.9114 0.4851
H -1.6152 -0.7192 -0.1304
H -1.2173 -1.6871 -1.5356
H -1.1585 0.8693 -1.8176
H 0.2231 0.8943 -0.7448
H 0.9522 1.0568 -3.0381
H 0.0702 -0.3844 -3.4986
H 2.5278 -0.7102 -3.2663
H 2.4196 -0.3925 -1.5512
H 2.3551 -2.8857 -2.4934
H 0.6904 -2.5198 -2.8530
H 2.0679 -2.8186 -0.1727
H 0.6275 -3.6130 -0.7684
H 1.7069 2.6503 1.6807
H -0.5319 5.7516 0.0247
H -2.1310 3.8156 0.5018

Rotational constants (GHz): 0.347, 0.286, 0.175

### O=C(Oc1scnc1Cl)c1nc(N(O)/C=N\O)ns1, C7H4ClN5O4S2

23
O=C(Oc1scnc1Cl)c1nc(N(O)/C=N\O)ns1 C7H4ClN5O4S2
O -2.7251 0.6172 1.4259
C -1.7533 0.4315 0.7545
O -1.6220 0.7928 -0.5512
C -2.6895 1.4659 -1.0812
S -3.8010 0.7118 -2.1498
C -4.6141 2.2217 -2.2813
N -4.1142 3.2052 -1.5903
C -3.0188 2.7740 -0.9037
Cl -2.1476 3.8357 0.1060
C -0.5308 -0.2363 1.2535
N 0.5435 -0.4961 0.5535
C 1.4227 -1.1237 1.3878
N 2.6613 -1.4599 0.8799
O 3.3534 -2.3570 1.7013
C 2.8325 -1.6103 -0.4942
N 3.9513 -1.7648 -1.0897
O 5.0313 -1.7197 -0.1862
N 1.0960 -1.3547 2.6427
S -0.4140 -0.7597 2.8693
H -5.4810 2.3227 -2.9140
H 4.2779 -2.1186 1.5456
H 1.9540 -1.5333 -1.1158
H 5.7874 -1.8444 -0.7627

Rotational constants (GHz): 0.543, 0.130, 0.121

### O=C(S)C1CCCCC1, C7H12OS

21
O=C(S)C1CCCCC1 C7H12OS
O 1.7362 0.3853 2.3579
C 0.6317 0.7543 2.0575
S -0.2681 1.9789 3.0051
C -0.1236 0.2824 0.8354
C 0.3060 1.1338 -0.3681
C -0.4033 0.6716 -1.6359
C -0.1496 -0.8088 -1.8973
C -0.5741 -1.6530 -0.7008
C 0.1326 -1.1992 0.5718
H 0.7336 2.1866 3.8672
H -1.1926 0.4448 1.0080
H 1.3873 1.0294 -0.4921
H 0.1007 2.1873 -0.1714
H -1.4790 0.8403 -1.5291
H -0.0708 1.2724 -2.4831
H 0.9175 -0.9616 -2.0833
H -0.6783 -1.1305 -2.7953
H -0.3623 -2.7069 -0.8844
H -1.6566 -1.5662 -0.5659
H 1.2096 -1.3506 0.4762
H -0.1970 -1.7904 1.4275

Rotational constants (GHz): 2.784, 0.788, 0.714

### O=C(SC[C@H](O)[C@H]1CCCCN1)c1nnns1, C9H14N4O2S2

31
O=C(SC[C@H](O)[C@H]1CCCCN1)c1nnns1 C9H14N4O2S2
O -2.7498 0.5812 -3.0545
C -2.5675 1.3939 -2.1763
S -1.1718 1.4573 -1.1229
C -0.2902 0.0392 -1.8171
C 1.0926 -0.0627 -1.1994
O 1.7166 -1.1599 -1.8342
C 1.1059 -0.2450 0.3207
C 0.2580 -1.4210 0.7899
C 0.4524 -1.6852 2.2790
C 1.9299 -1.8671 2.5991
C 2.7105 -0.6577 2.1201
N 2.5073 -0.4724 0.6832
C -3.5739 2.4593 -1.9119
N -3.4720 3.3620 -0.9707
N -4.5390 4.1940 -0.9782
N -5.4211 3.9499 -1.8775
S -4.9952 2.6341 -2.8152
H -0.2031 0.1796 -2.8917
H -0.8626 -0.8672 -1.6357
H 1.6445 0.8613 -1.4264
H 2.4181 -1.4345 -1.2282
H 0.7173 0.6741 0.7877
H -0.7928 -1.2113 0.5843
H 0.5389 -2.3064 0.2158
H -0.1202 -2.5622 2.5813
H 0.0636 -0.8376 2.8513
H 2.0809 -1.9999 3.6707
H 2.3110 -2.7581 2.0956
H 2.3815 0.2249 2.6880
H 3.7774 -0.7881 2.2970
H 3.0530 0.3253 0.3762

Rotational constants (GHz): 0.965, 0.148, 0.139

### O=C(SCOC(F)(F)F)c1nc(S)cnc1F, C7H4F4N2O2S2

21
O=C(SCOC(F)(F)F)c1nc(S)cnc1F C7H4F4N2O2S2
O -0.8841 1.5816 0.4232
C -0.0601 0.7222 0.2562
S 0.9467 0.5648 -1.2161
C 0.2221 1.9246 -2.1479
O -0.6547 1.4985 -3.1897
C -1.9504 1.3374 -2.8665
F -2.1484 0.3504 -1.9909
F -2.4840 2.4395 -2.3391
F -2.6041 1.0436 -3.9753
C 0.2531 -0.3318 1.2675
N 1.2125 -1.2001 0.9419
C 1.5177 -2.1529 1.8089
S 2.7761 -3.3158 1.4238
C 0.8445 -2.2454 3.0352
N -0.1067 -1.3847 3.3701
C -0.3930 -0.4432 2.4982
F -1.3360 0.4053 2.8499
H -0.2806 2.5948 -1.4541
H 1.0330 2.4299 -2.6588
H 3.0148 -2.7943 0.2161
H 1.0815 -3.0242 3.7474

Rotational constants (GHz): 0.711, 0.197, 0.171